**Computed reaction enthalpies from bond strengths (gas phase, 298.15 K, bond dissociation enthalpies in kJ/mol, ±2 kJ/mol)**

COC(=O)c1cccc(CCS)c1 + Cl (hydrogen chloride) -> COC(=O)c1cccc(CCS)c1Cl + [H][H] (hydrogen)
Broken: C-H in COC(=O)c1cccc(CCS)c1 474.9, Cl-H in Cl (hydrogen chloride) 431.1
Formed: C-Cl in COC(=O)c1cccc(CCS)c1Cl 386.6, H-H in [H][H] (hydrogen) 435.4
ΔH = 906.0 - 822.0 = 84.0 kJ/mol

COC(=O)c1cccc(CCSC)c1 + [H][H] (hydrogen) -> C (methane) + COC(=O)c1cccc(CCS)c1
Broken: C-S in COC(=O)c1cccc(CCSC)c1 309.0, H-H in [H][H] (hydrogen) 435.4
Formed: C-H in C (methane) 438.0, S-H in COC(=O)c1cccc(CCS)c1 367.0
ΔH = 744.4 - 805.0 = -60.6 kJ/mol

COCCc1cccc(C(=O)O)c1 + S (hydrogen sulfide) -> O=C(O)S + COCCc1ccccc1
Broken: C-C in COCCc1cccc(C(=O)O)c1 447.7, S-H in S (hydrogen sulfide) 380.5
Formed: C-S in O=C(O)S 326.6, C-H in COCCc1ccccc1 470.9
ΔH = 828.2 - 797.5 = 30.7 kJ/mol